# Reaction enthalpies from bond strengths (computed, isolated molecules, 298.15 K, bond dissociation enthalpies in kJ/mol, ±3 kJ/mol)

COC(CBr)(Cc1ccccc1)OC + hydrogen bromide (Br) → bromobenzene (Brc1ccccc1) + COC(C)(CBr)OC; broken C-C in COC(CBr)(Cc1ccccc1)OC 433.3, Br-H in hydrogen bromide (Br) 364.7; formed C-Br in bromobenzene (Brc1ccccc1) 343.3, C-H in COC(C)(CBr)OC 432.8; ΔH 798.0 - 776.1 = 21.9 kJ/mol